Computed geometry (isolated molecules, Å, at the energy minimum)

20
C8H9NO2
N 0.9308 2.3218 -1.2914
C 0.5590 1.1399 -1.0825
C -1.3666 -3.0923 0.6210
H 0.5342 3.0689 0.6427
H -2.9060 -2.3230 -0.6608
H 1.4045 -1.3586 1.5593
H 2.2407 2.8053 0.2408
H 0.3075 -3.5679 1.8795
C 1.2762 3.1437 -0.1514
C -0.1577 -2.8196 1.2543
H 1.7304 4.5205 -1.4019
H -1.8295 -0.1127 -0.9411
C -0.1410 -0.6341 0.2780
H -1.8434 -4.0522 0.7537
O 1.3287 4.4934 -0.5308
C -1.3556 -0.8814 -0.3474
C 0.4632 -1.5896 1.0828
H 0.2905 0.4719 -1.8934
C -1.9612 -2.1228 -0.1767
O 0.4954 0.5889 0.1654
SMILES: OC/N=C\Oc1ccccc1

35
C16H14N2O2S
N -1.5336 -1.5355 0.7368
H 0.3266 3.7387 -0.0420
C -0.7753 -1.5269 -0.3315
C 2.0127 -3.7875 1.5537
H 0.6631 -1.2545 -2.7074
H -0.8706 2.4529 2.4719
C -0.0797 -0.4930 -2.5228
C -0.6905 3.1935 1.7045
H 0.5109 -2.2436 1.8407
H -2.5845 2.3378 -1.9923
O 2.3325 0.2458 -0.3820
C -1.8810 1.5247 -2.1356
O 2.2880 -1.5012 1.0677
H 1.2970 -4.5902 1.7103
S 0.4678 -2.7940 -0.4598
C -0.2497 0.5472 -3.3988
H -3.3210 1.2755 0.1888
C 1.2928 -2.5292 1.1380
H 2.7257 -4.0871 0.7875
H -3.0274 -0.5875 1.8057
C -2.4360 -0.5333 0.9020
C -2.6035 0.4878 0.0070
C 0.9505 1.7559 0.5397
H 0.3457 0.6098 -4.2990
H -1.2360 4.1226 1.7713
N -1.1375 1.5620 -3.2153
H 0.4736 0.4178 2.3079
C -1.8106 0.4977 -1.1597
C 1.7840 1.4876 -0.5019
H 2.5559 -3.5990 2.4771
H 2.0737 2.0530 -1.3687
C -0.8754 -0.5377 -1.3574
C 0.9968 0.5907 1.3844
C 0.1768 2.9737 0.7112
C 1.8380 -0.2744 0.7681
SMILES: C=Cc1coc(O[C@H](C)Sc2nccc3cnccc23)c1